# Bond strengths of COc1ccc(CC(O)(O)c2ccccc2)cc1, computed (isolated molecules, 298.15 K, ±0.03 eV)

| bond | radicals formed | bond dissociation enthalpy (eV) |
| --- | --- | --- |
| C-O | [CH3] + [O]c1ccc(CC(O)(O)c2ccccc2)cc1 | 2.792 |
| C-O | C[O] + OC(O)(Cc1cc[c]cc1)c1ccccc1 | 4.418 |
| C-C | COc1cc[c]cc1 + [CH2]C(O)(O)c1ccccc1 | 4.625 |
| C-C | [CH2]c1ccc(OC)cc1 + O[C](O)c1ccccc1 | 2.953 |
| C-O | COc1ccc(C[C](O)c2ccccc2)cc1 + [OH] | 3.886 |
| C-C | COc1ccc(C[C](O)O)cc1 + [c]1ccccc1 | 4.429 |
| C-H | [CH2]Oc1ccc(CC(O)(O)c2ccccc2)cc1 + [H] | 4.232 |
| C-H | COc1[c]cc(CC(O)(O)c2ccccc2)cc1 + [H] | 4.875 |
| C-H | COc1c[c]c(CC(O)(O)c2ccccc2)cc1 + [H] | 4.906 |
| C-H | COc1ccc([CH]C(O)(O)c2ccccc2)cc1 + [H] | 3.943 |
| O-H | COc1ccc(CC([O])(O)c2ccccc2)cc1 + [H] | 4.636 |
| C-H | COc1ccc(CC(O)(O)c2[c]cccc2)cc1 + [H] | 4.903 |
| C-H | COc1ccc(CC(O)(O)c2c[c]ccc2)cc1 + [H] | 4.880 |
| C-H | COc1ccc(CC(O)(O)c2cc[c]cc2)cc1 + [H] | 4.890 |